Conformers (calculated, gas phase, atoms numbered as in the SMILES, hydrogens last, ±0.1 kcal/mol):

C#C[C@@H]1CCCNS[C@@H]1OC(F)(F)F

{"conformer": "1", "shape": "S8-C9-O10-C11 100°; C9-O10-C11-F12 -179°", "relative_energy_kcal_per_mol": 0.00}
{"conformer": "2", "shape": "S8-C9-O10-C11 102°; C9-O10-C11-F12 59°", "relative_energy_kcal_per_mol": 1.45}
{"conformer": "3", "shape": "S8-C9-O10-C11 92°; C9-O10-C11-F12 67°", "relative_energy_kcal_per_mol": 1.90}
{"conformer": "4", "shape": "S8-C9-O10-C11 147°; C9-O10-C11-F12 -164°", "relative_energy_kcal_per_mol": 2.90}
{"conformer": "5", "shape": "S8-C9-O10-C11 -80°; C9-O10-C11-F12 51°", "relative_energy_kcal_per_mol": 7.69}

C#C[C@@H]1CCCNS[C@H]1OC(F)(F)F

{"conformer": "1", "shape": "S8-C9-O10-C11 -93°; C9-O10-C11-F12 -66°", "relative_energy_kcal_per_mol": 0.00}
{"conformer": "2", "shape": "S8-C9-O10-C11 -107°; C9-O10-C11-F12 179°", "relative_energy_kcal_per_mol": 1.42}
{"conformer": "3", "shape": "S8-C9-O10-C11 -101°; C9-O10-C11-F12 -62°", "relative_energy_kcal_per_mol": 2.24}
{"conformer": "4", "shape": "S8-C9-O10-C11 -99°; C9-O10-C11-F12 57°", "relative_energy_kcal_per_mol": 2.74}
{"conformer": "5", "shape": "S8-C9-O10-C11 -167°; C9-O10-C11-F12 158°", "relative_energy_kcal_per_mol": 3.08}

C#C[C@@H]1CCCO[C@@H]1C=C

{"conformer": "1", "shape": "O7-C8-C9-C10 127°; C2 on C3 axial; C9 on C8 equatorial", "relative_energy_kcal_per_mol": 0.00}
{"conformer": "2", "shape": "O7-C8-C9-C10 -1°; C2 on C3 axial; C9 on C8 equatorial", "relative_energy_kcal_per_mol": 0.14}
{"conformer": "3", "shape": "O7-C8-C9-C10 19°; C2 on C3 equatorial; C9 on C8 axial", "relative_energy_kcal_per_mol": 0.93}
{"conformer": "4", "shape": "O7-C8-C9-C10 -140°; C2 on C3 axial; C9 on C8 equatorial", "relative_energy_kcal_per_mol": 1.17}
{"conformer": "5", "shape": "O7-C8-C9-C10 112°; C2 on C3 equatorial; C9 on C8 axial", "relative_energy_kcal_per_mol": 2.11}

C#C[C@@H]1CCCO[C@H]1C=C

{"conformer": "1", "shape": "O7-C8-C9-C10 1°; C2 on C3 equatorial; C9 on C8 equatorial", "relative_energy_kcal_per_mol": 0.00}
{"conformer": "2", "shape": "O7-C8-C9-C10 -127°; C2 on C3 equatorial; C9 on C8 equatorial", "relative_energy_kcal_per_mol": 0.82}
{"conformer": "3", "shape": "O7-C8-C9-C10 124°; C2 on C3 equatorial; C9 on C8 equatorial", "relative_energy_kcal_per_mol": 1.78}
{"conformer": "4", "shape": "O7-C8-C9-C10 -17°; C2 on C3 axial; C9 on C8 axial", "relative_energy_kcal_per_mol": 3.35}
{"conformer": "5", "shape": "O7-C8-C9-C10 142°; C2 on C3 axial; C9 on C8 axial", "relative_energy_kcal_per_mol": 3.42}

C#C[C@@H]1CCCO[C@@H]1S(C)(=O)=O

{"conformer": "1", "shape": "O7-C8-S9-C10 -43°; C2 on C3 axial; S9 on C8 equatorial", "relative_energy_kcal_per_mol": 0.00}
{"conformer": "2", "shape": "O7-C8-S9-C10 62°; C2 on C3 axial; S9 on C8 equatorial", "relative_energy_kcal_per_mol": 2.24}
{"conformer": "3", "shape": "O7-C8-S9-C10 -45°", "relative_energy_kcal_per_mol": 6.04}
{"conformer": "4", "shape": "O7-C8-S9-C10 46°", "relative_energy_kcal_per_mol": 6.24}
{"conformer": "5", "shape": "O7-C8-S9-C10 136°", "relative_energy_kcal_per_mol": 7.65}

C#C[C@@H]1CCCO[C@H]1S(C)(=O)=O

{"conformer": "1", "shape": "O7-C8-S9-C10 -38°; C2 on C3 equatorial; S9 on C8 equatorial", "relative_energy_kcal_per_mol": 0.00}
{"conformer": "2", "shape": "O7-C8-S9-C10 -53°", "relative_energy_kcal_per_mol": 1.75}
{"conformer": "3", "shape": "O7-C8-S9-C10 -49°", "relative_energy_kcal_per_mol": 2.12}
{"conformer": "4", "shape": "O7-C8-S9-C10 -158°; C2 on C3 equatorial; S9 on C8 equatorial", "relative_energy_kcal_per_mol": 2.27}
{"conformer": "5", "shape": "O7-C8-S9-C10 -168°", "relative_energy_kcal_per_mol": 3.77}